**Bonds broken and formed (computed, isolated molecules, 298.15 K, bond dissociation enthalpies in kJ/mol, ±2 kJ/mol)**

C=CC=CC(C=O)NC(C)=O + [H][H] → C=CC(C=O)NC(C)=O + C=C
Broken: C-C in C=CC=CC(C=O)NC(C)=O 485, H-H in [H][H] 435
Formed: C-H in C=CC(C=O)NC(C)=O 467, C-H in C=C 462
ΔH = 920 - 929 = -9 kJ/mol